Calculated conformers (isolated molecules, atoms numbered as in the SMILES, hydrogens last, machine-learned potential, ±0.4 kJ/mol):

**NCc1ccc(NN)c(O)c1/C=N\O**

| conformer | shape | relative energy (kJ/mol) |
| --- | --- | --- |
| 1 | H15-N1-C2-C3 58°; N1-C2-C3-C4 -106°; C5-C6-N7-N8 26°; C6-N7-N8-H22 -149°; C6-C9-O10-H24 -150°; hydrogen bond O10-H···O14 1.72 Å | 0.00 |
| 2 | H15-N1-C2-C3 177°; N1-C2-C3-C4 -120°; C5-C6-N7-N8 -25°; C6-N7-N8-H22 149°; C6-C9-O10-H24 150°; hydrogen bond O10-H···O14 1.70 Å | 5.09 |
| 3 | H15-N1-C2-C3 57°; N1-C2-C3-C4 -90°; C5-C6-N7-N8 -25°; C6-N7-N8-H22 -34°; C6-C9-O10-H24 -149°; hydrogen bond O10-H···O14 1.73 Å | 5.29 |
| 4 | H15-N1-C2-C3 -173°; N1-C2-C3-C4 -78°; C5-C6-N7-N8 -26°; C6-N7-N8-H22 84°; C6-C9-O10-H24 -149°; hydrogen bond O10-H···O14 1.74 Å | 8.43 |

**c1c[nH]c(CC[C@H]2CCCCO2)c1**

| conformer | shape | relative energy (kJ/mol) |
| --- | --- | --- |
| 1 | N3-C4-C5-C6 -71°; C4-C5-C6-C7 -59°; C5-C6-C7-C8 179°; C6 on C7 equatorial | 0.00 |
| 2 | N3-C4-C5-C6 -88°; C4-C5-C6-C7 55°; C5-C6-C7-C8 -86°; C6 on C7 equatorial; hydrogen bond N3-H···O12 2.29 Å | 0.03 |
| 3 | N3-C4-C5-C6 -76°; C4-C5-C6-C7 177°; C5-C6-C7-C8 173°; C6 on C7 equatorial | 2.38 |
| 4 | N3-C4-C5-C6 60°; C4-C5-C6-C7 54°; C5-C6-C7-C8 63°; C6 on C7 equatorial | 2.72 |
| 5 | N3-C4-C5-C6 70°; C4-C5-C6-C7 -179°; C5-C6-C7-C8 178°; C6 on C7 equatorial | 4.20 |

**S[C@H]1CCC[C@H]1CCC[C@H]1CCCC[C@H]2OCS[C@H]12**

| conformer | shape | relative energy (kJ/mol) |
| --- | --- | --- |
| 1 | H20-S1-C2-C3 59°; C5-C6-C7-C8 179°; C6-C7-C8-C9 175°; C7-C8-C9-C10 175°; C8-C9-C10-C11 67° | 0.00 |
| 2 | H20-S1-C2-C3 57°; C5-C6-C7-C8 179°; C6-C7-C8-C9 55°; C7-C8-C9-C10 56°; C8-C9-C10-C11 59° | 3.92 |
| 3 | H20-S1-C2-C3 -57°; C5-C6-C7-C8 -64°; C6-C7-C8-C9 178°; C7-C8-C9-C10 56°; C8-C9-C10-C11 61° | 4.55 |
| 4 | H20-S1-C2-C3 -58°; C5-C6-C7-C8 179°; C6-C7-C8-C9 54°; C7-C8-C9-C10 56°; C8-C9-C10-C11 59° | 4.67 |
| 5 | H20-S1-C2-C3 -179°; C5-C6-C7-C8 -61°; C6-C7-C8-C9 -62°; C7-C8-C9-C10 -178°; C8-C9-C10-C11 70° | 5.07 |

**S[C@H]1CCC[C@H]1CCC[C@H]1CCCC[C@@H]2OCS[C@H]12**

| conformer | shape | relative energy (kJ/mol) |
| --- | --- | --- |
| 1 | H20-S1-C2-C3 57°; C5-C6-C7-C8 -180°; C6-C7-C8-C9 52°; C7-C8-C9-C10 54°; C8-C9-C10-C11 70° | 0.00 |
| 2 | H20-S1-C2-C3 -57°; C5-C6-C7-C8 180°; C6-C7-C8-C9 173°; C7-C8-C9-C10 60°; C8-C9-C10-C11 68° | 0.07 |
| 3 | H20-S1-C2-C3 -57°; C5-C6-C7-C8 179°; C6-C7-C8-C9 179°; C7-C8-C9-C10 -177°; C8-C9-C10-C11 179° | 2.20 |
| 4 | H20-S1-C2-C3 -55°; C5-C6-C7-C8 -65°; C6-C7-C8-C9 -179°; C7-C8-C9-C10 -179°; C8-C9-C10-C11 73° | 4.56 |
| 5 | H20-S1-C2-C3 -54°; C5-C6-C7-C8 -60°; C6-C7-C8-C9 -61°; C7-C8-C9-C10 -172°; C8-C9-C10-C11 -63° | 4.79 |